# Electron affinities of radicals, calculated (isolated molecules, 298.15 K, machine-learned potential, ±2 kJ/mol)

radical: anion | electron affinity (kJ/mol)
- [C]#Cc1nc(Br)n[nH]1: [C-]#Cc1nc(Br)n[nH]1 | 387.6
- C#CC1=NC(Br)=N[N]1: C#Cc1nc(Br)n[n-]1 | 369.6
- [C]#Cc1nc(C)ncc1C(=O)[Si](C)(C)CC#N: [C-]#Cc1nc(C)ncc1C(=O)[Si](C)(C)CC#N | 430.8
- C#Cc1nc(C)ncc1C(=O)[Si](C)(C)[CH]C#N: C#Cc1nc(C)ncc1C(=O)[Si](C)(C)[CH-]C#N | 249.2
- [C]#Cc1nc(CC(S)(C#N)Cc2ccnnc2O)ns1: [C-]#Cc1nc(CC(S)(C#N)Cc2ccnnc2O)ns1 | 439.3
- C#Cc1nc(CC([S])(C#N)Cc2ccnnc2O)ns1: C#Cc1nc(CC([S-])(C#N)Cc2ccnnc2O)ns1 | 309.0
- C#Cc1nc(CC(S)(C#N)Cc2ccnnc2[O])ns1: C#Cc1nc(CC(S)(C#N)Cc2ccnnc2[O-])ns1 | 340.8
- [C]#Cc1nc(N(C)CS)n[nH]1: [C-]#Cc1nc(N(C)CS)n[nH]1 | 356.4
- C#Cc1nc(N(C)C[S])n[nH]1: C#Cc1nc(N(C)C[S-])n[nH]1 | 212.5
- C#CC1=NC(N(C)CS)=N[N]1: C#Cc1nc(N(C)CS)n[n-]1 | 290.5
- [C]#Cc1nc(NC(C)(C)CC2CC([N+](=O)[O-])OCO2)cs1: [C-]#Cc1nc(NC(C)(C)CC2CC([N+](=O)[O-])OCO2)cs1 | 325.0
- C#Cc1nc([N]C(C)(C)CC2CC([N+](=O)[O-])OCO2)cs1: C#Cc1nc([N-]C(C)(C)CC2CC([N+](=O)[O-])OCO2)cs1 | 215.4
- [C]#Cc1nc(O)n[nH]1: [C-]#Cc1nc(O)n[nH]1 | 367.0
- C#Cc1nc([O])n[nH]1: C#Cc1nc([O-])n[nH]1 | 254.6
- C#CC1=NC(O)=N[N]1: C#Cc1nc(O)n[n-]1 | 316.8